**Geometry, computed (isolated molecules, Å, at the energy minimum)**

19
C7H10O2
C -0.9567 0.1315 0.1187
O 0.8464 1.0372 2.8163
H -2.4725 -1.3602 -0.4134
C 1.5705 0.8894 1.8641
H -1.5772 0.6801 0.8296
H -1.2359 0.3883 -2.6024
H 2.4692 1.5223 1.7398
C -1.8584 -0.3776 -2.1631
H 1.8604 1.4716 -0.6858
H 2.2001 -0.7985 0.7477
H 1.3440 -0.0719 -1.4030
C 1.1939 0.6180 -0.5666
O -0.1348 1.1044 -0.5339
C 0.0011 -0.8206 0.8723
C -1.8340 -0.6001 -0.8519
H -0.2990 -0.9602 1.9075
H 0.0417 -1.7888 0.3757
C 1.3468 -0.1168 0.7613
H -2.5054 -0.9481 -2.8129
SMILES: C=C[C@H]1C[C@H](C=O)CO1